**Bonds broken and formed, calculated (gas phase, 298.15 K, bond dissociation enthalpies in kcal/mol, from a machine-learned potential, ±0.5 kcal/mol)**

FC(F)c1c[nH]nn1 + C (methane) → CF (fluoromethane) + FCc1c[nH]nn1: ΔH 13.9 kcal/mol
  broken: F-C in FC(F)c1c[nH]nn1 110.5, C-H in C (methane) 104.7
  formed: F-C in CF (fluoromethane) 110.3, C-H in FCc1c[nH]nn1 91.0

O=C(C=CCBr)CF + [H][H] (hydrogen) → C=CC(=O)CF + CBr (bromomethane): ΔH -6.7 kcal/mol
  broken: C-C in O=C(C=CCBr)CF 101.6, H-H in [H][H] (hydrogen) 104.1
  formed: C-H in C=CC(=O)CF 111.8, C-H in CBr (bromomethane) 100.6